**Vibrations (computed, gas phase, harmonic)**

CCO[C@H]1CCCC[C@H]2[C@H]1CCCS[C@H]2C(=O)Nc1cccnc1, C19H28N2O2S

Harmonic vibrations (cm^-1): 15, 27, 29, 31, 46, 63, 85, 96, 106, 125, 162, 169, 179, 214, 217, 226, 243, 253, 266, 289, 313, 324, 342, 361, 389, 409, 413, 419, 450, 490, 500, 510, 553, 561, 572, 618, 645, 675, 692, 719, 723, 749, 777, 786, 808, 821, 823, 835, 857, 872, 876, 896, 915, 924, 953, 960, 964, 967, 987, 1006, 1007, 1031, 1038, 1043, 1056, 1064, 1074, 1082, 1106, 1118, 1134, 1137, 1140, 1149, 1161, 1183, 1189, 1202, 1213, 1219, 1230, 1237, 1245, 1256, 1260, 1277, 1290, 1300, 1305, 1309, 1320, 1338, 1342, 1360, 1363, 1366, 1369, 1385, 1389, 1393, 1398, 1402, 1409, 1412, 1425, 1441, 1445, 1467, 1483, 1484, 1492, 1494, 1501, 1502, 1508, 1512, 1519, 1532, 1572, 1631, 1638, 1735, 2959, 2984, 3012, 3018, 3020, 3021, 3027, 3028, 3033, 3034, 3040, 3048, 3055, 3063, 3066, 3070, 3075, 3078, 3080, 3095, 3102, 3128, 3134, 3140, 3181, 3204, 3256, 3537
Zero-point energy: 12.304 eV
Entropy at 298.15 K (vibrations below 60 cm^-1 counted as 60): 665.6 J/(mol K)
Rotational constants (GHz): 0.356, 0.119, 0.108

CCO[C@H]1CCCC[C@H]2[C@H]1CCCS[C@@H]2C(=O)Nc1cccnc1, C19H28N2O2S

Harmonic vibrations (cm^-1): 19, 28, 30, 54, 68, 71, 77, 91, 115, 131, 150, 168, 198, 201, 219, 244, 258, 265, 270, 279, 310, 323, 336, 366, 389, 407, 417, 428, 442, 461, 473, 494, 511, 524, 562, 620, 638, 649, 675, 680, 710, 730, 784, 804, 817, 824, 830, 849, 854, 859, 874, 899, 914, 924, 940, 951, 967, 975, 978, 1009, 1011, 1026, 1042, 1052, 1061, 1063, 1080, 1094, 1114, 1122, 1134, 1135, 1143, 1149, 1160, 1180, 1186, 1193, 1206, 1219, 1229, 1242, 1254, 1256, 1271, 1288, 1293, 1306, 1314, 1319, 1335, 1335, 1349, 1353, 1360, 1376, 1389, 1394, 1397, 1398, 1401, 1403, 1408, 1416, 1423, 1424, 1442, 1473, 1483, 1488, 1491, 1492, 1493, 1496, 1502, 1504, 1508, 1518, 1531, 1621, 1639, 1737, 2967, 2979, 3016, 3017, 3018, 3020, 3020, 3024, 3040, 3044, 3049, 3051, 3054, 3062, 3067, 3067, 3073, 3075, 3085, 3095, 3111, 3128, 3135, 3160, 3181, 3192, 3210, 3596
Zero-point energy: 12.299 eV
Entropy at 298.15 K (vibrations below 60 cm^-1 counted as 60): 664.2 J/(mol K)
Rotational constants (GHz): 0.310, 0.135, 0.133

CCO[C@H]1CCCC[C@H]2[C@@H]1CCCS[C@H]2C(=O)Nc1cccnc1, C19H28N2O2S

Harmonic vibrations (cm^-1): 7, 32, 35, 60, 85, 89, 94, 107, 116, 132, 161, 179, 192, 222, 241, 247, 255, 266, 275, 286, 286, 335, 343, 355, 377, 394, 414, 440, 467, 470, 490, 514, 520, 561, 571, 609, 624, 670, 700, 712, 727, 744, 764, 788, 821, 822, 829, 834, 854, 859, 879, 901, 924, 924, 936, 953, 963, 966, 988, 997, 1006, 1018, 1038, 1045, 1063, 1068, 1086, 1087, 1112, 1123, 1134, 1137, 1145, 1149, 1164, 1185, 1191, 1198, 1213, 1214, 1234, 1236, 1245, 1259, 1270, 1280, 1292, 1298, 1312, 1313, 1322, 1342, 1349, 1360, 1363, 1367, 1375, 1378, 1389, 1393, 1396, 1402, 1404, 1413, 1415, 1445, 1448, 1482, 1489, 1490, 1494, 1495, 1498, 1503, 1507, 1517, 1519, 1532, 1574, 1630, 1637, 1723, 2992, 3005, 3014, 3020, 3022, 3024, 3026, 3031, 3035, 3045, 3059, 3067, 3068, 3069, 3069, 3071, 3083, 3086, 3103, 3115, 3124, 3131, 3133, 3140, 3181, 3204, 3249, 3522
Zero-point energy: 12.328 eV
Entropy at 298.15 K (vibrations below 60 cm^-1 counted as 60): 651.9 J/(mol K)
Rotational constants (GHz): 0.303, 0.190, 0.158

CCO[C@H]1CCCC[C@H]2[C@@H]1CCCS[C@@H]2C(=O)Nc1cccnc1, C19H28N2O2S

Harmonic vibrations (cm^-1): 14, 27, 29, 49, 59, 84, 88, 110, 111, 121, 146, 166, 191, 204, 214, 235, 254, 261, 281, 292, 297, 319, 343, 352, 358, 398, 414, 418, 479, 486, 491, 509, 528, 551, 606, 626, 653, 667, 695, 700, 724, 746, 768, 793, 806, 820, 822, 828, 860, 866, 887, 898, 922, 924, 934, 941, 964, 976, 983, 998, 1007, 1027, 1038, 1050, 1058, 1065, 1075, 1092, 1106, 1117, 1136, 1138, 1148, 1153, 1169, 1184, 1190, 1212, 1214, 1232, 1236, 1242, 1252, 1259, 1263, 1271, 1288, 1302, 1306, 1317, 1319, 1330, 1343, 1351, 1362, 1371, 1376, 1384, 1389, 1392, 1398, 1406, 1408, 1417, 1428, 1442, 1445, 1476, 1483, 1487, 1492, 1493, 1499, 1507, 1513, 1518, 1519, 1527, 1571, 1629, 1638, 1728, 2966, 2988, 3021, 3025, 3026, 3028, 3035, 3040, 3042, 3046, 3046, 3051, 3052, 3054, 3060, 3063, 3074, 3081, 3091, 3103, 3106, 3124, 3136, 3138, 3183, 3205, 3250, 3509
Zero-point energy: 12.313 eV
Entropy at 298.15 K (vibrations below 60 cm^-1 counted as 60): 660.8 J/(mol K)
Rotational constants (GHz): 0.328, 0.165, 0.129